Computed reaction energies (gas phase, 298.15 K, machine-learned potential, ±0.5 kcal/mol)

reaction	ΔH (kcal/mol)	Gibbs energy of reaction (kcal/mol)	log10 K
CCC(Br)C1CCC1 + methane, C → ethane, CC + CC(Br)C1CCC1	3.0	2.1	-1.6
CCC(Br)C1CCC1 → CC=CC1CCC1 + hydrogen bromide, Br	18.4	7.4	-5.4
CCC(Br)C1CCC1 → CCC=C1CCC1 + hydrogen bromide, Br	19.7	8.3	-6.1
CCC(Br)C1CCC1 + hydrogen, [H][H] → CCC(C)C(Br)CC	-32.8	-25.3	18.6